Isomers, calculated (isolated molecules, 298.15 K):

**C9H18O (±0.8 kJ/mol)**

isomer	enthalpy above the lowest of these (kJ/mol)
CC[C@@H]1CCC[C@@H](CO)C1	7
CC[C@@H]1CCC[C@H](CO)C1	0

**C13H13Cl (±3 kJ/mol)**

isomer	enthalpy above the lowest of these (kJ/mol)
C[C@H]1C=C[C@@H](c2ccc(Cl)cc2)C=C1	0
C=CCC=C=CCc1ccc(Cl)cc1	141
Clc1ccc(C=C=CC2CCC2)cc1	146